Isomers, calculated (isolated molecules, 298.15 K):

**C2H6N2O2S2 (±0.4 kcal/mol)**

isomer: enthalpy above the lowest of these (kcal/mol)
- CS(=O)(=O)NC(N)=S: 0.0
- C[S@@](=O)NC(=O)NS: 16.6

**C4H10SSi (±0.16 kcal/mol)**

- CSC/C=C\[SiH3]: 1.5
- CSC/C=C/[SiH3]: 0.0

**C9H7N3O2 (±0.6 kcal/mol)**

- O=[N+]([O-])c1ccc(-c2ccn[nH]2)cc1: 2.0
- O=[N+]([O-])c1cc(-c2ccccc2)[nH]n1: 5.3
- O=[N+]([O-])c1ccc(-c2cc[nH]n2)cc1: 0.0

**C9H17BN2O3 (±0.2 kcal/mol)**

- C=C[C@@H]1[C@@H](C)[N@@]1B(O)O[C@@H](C)CC(N)=O: 0.6
- C=C[C@@H]1[C@@H](C)[N@@]1B(O)O[C@H](C)CC(N)=O: 1.7
- C=C[C@@H]1[C@@H](C)[N@]1B(O)O[C@H](C)CC(N)=O: 0.0
- C=C[C@@H]1[C@@H](C)[N@]1B(O)O[C@@H](C)CC(N)=O: 0.4

**C8H11ClO2 (±0.2 kcal/mol)**

- C=C[C@@H](Cl)C[C@H](C=C)C(=O)O: 0.1
- C=C[C@@H](Cl)C[C@@H](C=C)C(=O)O: 0.0

**C13H23NO3S (±0.3 kcal/mol)**

- C[C@@H]1C[C@@H](C(=O)CS(N)(=O)=O)C[C@@H]2CCCC[C@@H]21: 4.2
- C[C@@H]1C[C@H](C(=O)CS(N)(=O)=O)C[C@@H]2CCCC[C@@H]21: 2.2
- C[C@@H]1C[C@@H](C(=O)CS(N)(=O)=O)C[C@H]2CCCC[C@@H]21: 1.4
- C[C@@H]1C[C@@H](C(=O)CS(N)(=O)=O)C[C@@H]2CCCC[C@H]21: 0.0

**C15H28BrN3O (±0.3 kcal/mol)**

- CCN1CC[C@@H](N(C)COC2(Br)CC2)[C@H](N)[C@@H]2CC[C@@H]21: 1.7
- CCN1CC[C@@H](N(C)COC2(Br)CC2)[C@@H](N)[C@@H]2CC[C@@H]21: 1.6
- CCN1CC[C@@H](N(C)COC2(Br)CC2)[C@@H](N)[C@@H]2CC[C@H]21: 0.0
- CCN1CC[C@@H](N(C)COC2(Br)CC2)[C@@H](N)[C@H]2CC[C@@H]21: 3.9

**C6H8ClNO3 (±0.2 kcal/mol)**

- O=C1CC[C@@H]([N+](=O)[O-])C[C@H]1Cl: 1.2
- O=C1CC[C@@H]([N+](=O)[O-])C[C@@H]1Cl: 0.0